Computed geometry (gas phase, Å, at the energy minimum):

38
C10H17N5O4S2
H -1.3889 2.1156 -1.7278
C 1.8214 -0.1193 1.4922
O -2.9053 0.3129 -3.1232
H -0.9258 -0.2359 -3.4257
C 0.4637 -0.4975 2.0569
H 2.8703 -1.6849 2.4980
N -1.0822 1.1741 -1.9347
C -3.2211 -0.7070 -2.3343
O 0.7987 2.1424 -0.6886
S 0.4728 0.9617 -1.4280
H 2.4652 -0.5388 -0.4652
H 1.0184 -1.3080 4.4305
H 0.4679 -1.5827 2.2310
H -0.7424 0.8915 0.9735
N 1.7264 -0.7633 0.1880
H 3.2579 -0.3455 4.5666
C 2.5844 0.0364 3.7981
S -4.4511 -2.2448 -1.0789
C 1.1475 -0.2362 4.2334
H -2.0027 2.5451 -4.0932
H 3.8988 -0.3064 2.1020
H -0.3721 1.9435 -4.4628
O 1.2751 0.5575 -2.5451
H 1.8602 0.9754 1.4190
C -0.4806 -0.1646 0.9149
C -1.4140 1.6606 -4.3341
C 0.3938 -0.4548 -0.3223
H 0.9065 0.3121 5.1409
N -2.8248 -2.5055 -1.1399
H -1.7901 1.2321 -5.2598
N -4.4758 -0.9171 -1.9950
H -1.3912 -0.7571 0.9097
C -1.5103 0.6558 -3.2153
C 2.9014 -0.5942 2.4362
H 0.0041 -1.2567 -0.9470
N -2.2769 -1.5829 -1.8697
O 0.1869 0.1700 3.2606
H 2.7340 1.1162 3.7393
SMILES: C[C@@H](NS(=O)(=O)[C@@H]1C[C@@H]2OCCC[C@H]2N1)Oc1nnsn1